Bonds broken and formed, computed (isolated molecules, 298.15 K, bond dissociation enthalpies in kJ/mol, machine-learned potential, ±2 kJ/mol):

NCc1cnc(N)nc1 + water (O) → Nc1ncc(CO)cn1 + ammonia (N); broken C-N in NCc1cnc(N)nc1 307, O-H in water (O) 496; formed C-O in Nc1ncc(CO)cn1 341, N-H in ammonia (N) 449; ΔH 803 - 790 = 13 kJ/mol